# Isomers, calculated (gas phase, 298.15 K)

## C5H8BFO3 (±0.02 eV)

isomer                      enthalpy above the lowest of these (eV)
O=C1[C@@H](F)CC[C@H]1B(O)O  0.000
O=C(/C=C/CF)CB(O)O          0.526
O=C[C@@H](/C=C/B(O)O)CF     1.012
C=CO[C@@H](F)/C=C/B(O)O     1.429

## C5H8O4 (±0.018 eV)

isomer           enthalpy above the lowest of these (eV)
COC(=O)CCC(=O)O  0.000
CC(=O)OCOC(C)=O  0.239
COC(=O)COC(C)=O  0.494
CC(=O)OC(=O)CCO  0.499
O=C(O)CC(=O)CCO  0.512
O=C(O)C(=O)CCCO  0.699

## C7H11NO3 (±0.009 eV)

isomer                           enthalpy above the lowest of these (eV)
C=CO[C@@H](/C=C/CC)[N+](=O)[O-]  0.000
C=CO[C@@H](/C=C\CC)[N+](=O)[O-]  0.040